Calculated forces (±0.2 kcal/mol/Å), one bond to hydrogen stretched or pressed. Atoms in the order of the SMILES, hydrogens last

molecule                                        bond     relaxed length (Å)  length (Å)  force on H, away from its neighbour (kcal/mol/Å)  energy above the relaxed shape (kcal/mol)
O=C1N[C@H](c2ccc(C(F)(F)F)cc2)[C@H]1[C@@H]1CO1  C15–H25  1.089               1.002       87.4                                              3.6